**Computed proton affinities (gas phase, 298.15 K, ±0.02 eV)**

N#Cc1ccc(CO[SiH3])cc1:

ion formed: atom, proton affinity (eV)
[NH+]#Cc1ccc(CO[SiH3])cc1: N, 8.548
N#Cc1ccc(C[OH+][SiH3])cc1: O, 8.120

O=C(Cc1cn[nH]c1)c1cnnc(C(=O)O)n1:

O=C(Cc1c[nH][nH+]c1)c1cnnc(C(=O)O)n1: N, 9.380
O=C(Cc1cn[nH]c1)c1cn[nH+]c(C(=O)O)n1: N, 8.980
O=C(Cc1cn[nH]c1)c1c[nH+]nc(C(=O)O)n1: N, 8.731
O=C(Cc1cn[nH]c1)c1cnnc(C(=O)O)[nH+]1: N, 8.701
O=C(O)c1nncc(C(=[OH+])Cc2cn[nH]c2)n1: O, 8.243

O=Cc1cc(C2CC2)[nH]n1:

O=Cc1cc(C2CC2)[nH][nH+]1: N, 9.296
[OH+]=Cc1cc(C2CC2)[nH]n1: O, 8.897

CS(=O)CC(=N)CF:

CS(=O)CC(=[NH2+])CF: N, 9.551
CS(=[OH+])CC(=N)CF: O, 9.284

CCC=NCCl:

CCC=[NH+]CCl: N, 9.443

C=CC(O)CC(C=C)C(F)(F)F:

C=CC([OH2+])CC(C=C)C(F)(F)F: O, 8.331